# Computed conformers (isolated molecules, atoms numbered as in the SMILES, hydrogens last, machine-learned potential, ±0.4 kJ/mol)

## C=CCP

| conformer | shape | energy above the lowest (kJ/mol) |
| --- | --- | --- |
| 1 | C1-C2-C3-P4 111°; C2-C3-P4-H10 -48° | 0.00 |
| 2 | C1-C2-C3-P4 114°; C2-C3-P4-H10 -77° | 2.27 |
| 3 | C1-C2-C3-P4 -107°; C2-C3-P4-H10 -159° | 3.92 |

## COC(=O)CC[C@@H](Br)[S@@](C)=O

| conformer | shape | energy above the lowest (kJ/mol) |
| --- | --- | --- |
| 1 | C1-O2-C3-O4 0°; O2-C3-C5-C6 179°; C3-C5-C6-C7 64°; C5-C6-C7-Br8 61°; C6-C7-S9-C10 -179° | 0.00 |
| 2 | C1-O2-C3-O4 0°; O2-C3-C5-C6 -169°; C3-C5-C6-C7 -177°; C5-C6-C7-Br8 74°; C6-C7-S9-C10 -55° | 2.85 |
| 3 | C1-O2-C3-O4 0°; O2-C3-C5-C6 175°; C3-C5-C6-C7 64°; C5-C6-C7-Br8 65°; C6-C7-S9-C10 -58° | 2.94 |
| 4 | C1-O2-C3-O4 0°; O2-C3-C5-C6 64°; C3-C5-C6-C7 178°; C5-C6-C7-Br8 72°; C6-C7-S9-C10 -56° | 7.94 |

## COC(=O)CC[C@@H](Br)[S@](C)=O

| conformer | shape | energy above the lowest (kJ/mol) |
| --- | --- | --- |
| 1 | C1-O2-C3-O4 1°; O2-C3-C5-C6 -175°; C3-C5-C6-C7 -66°; C5-C6-C7-Br8 168°; C6-C7-S9-C10 170° | 0.00 |
| 2 | C1-O2-C3-O4 0°; O2-C3-C5-C6 173°; C3-C5-C6-C7 175°; C5-C6-C7-Br8 -63°; C6-C7-S9-C10 162° | 1.93 |
| 3 | C1-O2-C3-O4 1°; O2-C3-C5-C6 103°; C3-C5-C6-C7 66°; C5-C6-C7-Br8 70°; C6-C7-S9-C10 166° | 2.25 |
| 4 | C1-O2-C3-O4 0°; O2-C3-C5-C6 180°; C3-C5-C6-C7 67°; C5-C6-C7-Br8 69°; C6-C7-S9-C10 82° | 4.40 |
| 5 | C1-O2-C3-O4 0°; O2-C3-C5-C6 -178°; C3-C5-C6-C7 -176°; C5-C6-C7-Br8 163°; C6-C7-S9-C10 169° | 6.06 |

## CC#Cc1cc(-c2cccs2)n[nH]1

| conformer | shape | energy above the lowest (kJ/mol) |
| --- | --- | --- |
| 1 | C5-C6-C7-C8 0° | 0.00 |
| 2 | C5-C6-C7-C8 180° | 1.70 |

## CN(CNCF)[C@@]1(F)CCN(C#CO)[C@@H](/C(=N/O)NO)O1

| conformer | shape | energy above the lowest (kJ/mol) |
| --- | --- | --- |
| 1 | C1-N2-C3-N4 63°; N2-C3-N4-C5 -96°; C3-N4-C5-F6 75°; C1-N2-C7-F8 -75°; N11-C15-C16-N17 -133° | 0.00 |
| 2 | C1-N2-C3-N4 136°; N2-C3-N4-C5 -65°; C3-N4-C5-F6 -61°; C1-N2-C7-F8 63°; N11-C15-C16-N17 -133°; hydrogen bond O20-H···O18 2.09 Å | 4.22 |
| 3 | C1-N2-C3-N4 138°; N2-C3-N4-C5 178°; C3-N4-C5-F6 61°; C1-N2-C7-F8 65°; N11-C15-C16-N17 140°; hydrogen bond O20-H···O18 1.99 Å | 11.41 |
| 4 | C1-N2-C3-N4 -46°; N2-C3-N4-C5 -111°; C3-N4-C5-F6 -66°; C1-N2-C7-F8 -166°; N11-C15-C16-N17 140°; hydrogen bond O20-H···O18 2.00 Å | 13.03 |
| 5 | C1-N2-C3-N4 -98°; N2-C3-N4-C5 92°; C3-N4-C5-F6 -71°; C1-N2-C7-F8 46°; N11-C15-C16-N17 64° | 22.77 |

## CN(CNCF)[C@@]1(F)CCN(C#CO)[C@@H](/C(=N\O)NO)O1

| conformer | shape | energy above the lowest (kJ/mol) |
| --- | --- | --- |
| 1 | C1-N2-C3-N4 -50°; N2-C3-N4-C5 161°; C3-N4-C5-F6 62°; C1-N2-C7-F8 -159°; N11-C15-C16-N17 69°; hydrogen bond N4-H···O21 2.27 Å; hydrogen bond O20-H···N17 1.94 Å | 0.00 |
| 2 | C1-N2-C3-N4 -54°; N2-C3-N4-C5 163°; C3-N4-C5-F6 62°; C1-N2-C7-F8 80°; N11-C15-C16-N17 -150°; hydrogen bond O20-H···N17 1.97 Å | 2.39 |
| 3 | C1-N2-C3-N4 75°; N2-C3-N4-C5 76°; C3-N4-C5-F6 65°; C1-N2-C7-F8 -168°; N11-C15-C16-N17 61°; hydrogen bond O20-H···N17 1.94 Å | 6.36 |
| 4 | C1-N2-C3-N4 81°; N2-C3-N4-C5 67°; C3-N4-C5-F6 60°; C1-N2-C7-F8 76°; N11-C15-C16-N17 -160° | 6.92 |
| 5 | C1-N2-C3-N4 74°; N2-C3-N4-C5 77°; C3-N4-C5-F6 65°; C1-N2-C7-F8 180°; N11-C15-C16-N17 -69°; hydrogen bond O20-H···N17 1.95 Å | 16.78 |